## Geometry and vibrations (calculated, isolated molecules, Å, at the energy minimum)

### O=Cc1ccc(C(F)(F)F)s1, C6H3F3OS

14
O=Cc1ccc(C(F)(F)F)s1 C6H3F3OS
O 1.16 -3.31 -1.04
C 0.21 -2.86 -0.45
C 0.02 -1.44 -0.17
C -1.04 -0.86 0.50
C -0.91 0.54 0.58
C 0.24 0.98 -0.03
C 0.69 2.40 -0.12
F -0.18 3.22 0.47
F 1.88 2.58 0.46
F 0.82 2.79 -1.39
S 1.17 -0.29 -0.71
H -0.59 -3.52 -0.06
H -1.86 -1.43 0.90
H -1.61 1.20 1.06

Frequencies (harmonic, cm-1): 10, 83, 117, 142, 202, 249, 310, 380, 383, 497, 504, 559, 573, 645, 679, 693, 757, 782, 828, 917, 1003, 1031, 1078, 1189, 1204, 1233, 1258, 1321, 1359, 1412, 1518, 1584, 1741, 2958, 3220, 3243
Zero-point energy: 2.211 eV
Entropy at 298.15 K (vibrations below 60 cm^-1 counted as 60): 410.7 J/(mol K)
Rotational constants (GHz): 2.417, 0.564, 0.497

### N[C@]1(F)S[C@H]2[C@@H]1OC[C@@H]2NC(=O)N(CO)c1ncccc1F, C12H14F2N4O3S

36
N[C@]1(F)S[C@H]2[C@@H]1OC[C@@H]2NC(=O)N(CO)c1ncccc1F C12H14F2N4O3S
N 1.80 3.10 -3.84
C 2.50 2.53 -2.76
F 3.60 3.30 -2.39
S 2.98 0.78 -2.97
C 1.92 0.69 -1.49
C 1.64 2.21 -1.51
O 0.27 2.39 -1.67
C -0.24 1.22 -2.32
C 0.54 0.06 -1.71
N 0.00 -0.33 -0.43
C -1.11 -1.10 -0.40
O -1.73 -1.40 -1.41
N -1.57 -1.55 0.84
C -2.67 -2.52 0.75
O -2.30 -3.66 0.05
C -0.98 -1.26 2.08
N 0.34 -1.14 2.18
C 0.89 -0.88 3.37
C 0.16 -0.76 4.53
C -1.23 -0.84 4.45
C -1.79 -1.06 3.21
F -3.12 -1.06 3.09
H 1.34 3.96 -3.55
H 2.41 3.28 -4.62
H 2.44 0.29 -0.62
H 1.99 2.79 -0.65
H -1.31 1.16 -2.12
H -0.06 1.29 -3.39
H 0.58 -0.79 -2.39
H 0.61 -0.40 0.38
H -3.52 -2.02 0.28
H -2.93 -2.83 1.75
H -2.19 -3.38 -0.87
H 1.97 -0.79 3.37
H 0.65 -0.58 5.48
H -1.87 -0.71 5.30

Frequencies (harmonic, cm-1): 20, 26, 44, 55, 64, 83, 98, 129, 156, 169, 189, 200, 220, 242, 276, 298, 311, 324, 344, 376, 385, 405, 416, 468, 486, 502, 524, 546, 558, 568, 581, 594, 642, 653, 691, 744, 769, 770, 777, 795, 809, 810, 834, 889, 893, 917, 944, 948, 982, 986, 988, 1001, 1027, 1067, 1082, 1089, 1104, 1110, 1126, 1146, 1181, 1202, 1217, 1232, 1256, 1263, 1268, 1275, 1290, 1296, 1302, 1325, 1337, 1357, 1379, 1388, 1394, 1421, 1464, 1494, 1500, 1514, 1516, 1575, 1624, 1645, 1651, 1720, 3066, 3085, 3087, 3104, 3116, 3165, 3190, 3190, 3211, 3226, 3515, 3532, 3614, 3773
Zero-point energy: 7.452 eV
Entropy at 298.15 K (vibrations below 60 cm^-1 counted as 60): 606.1 J/(mol K)
Rotational constants (GHz): 0.496, 0.133, 0.118

### N[C@]1(F)S[C@@H]2[C@H](NC(=O)N(CO)c3ncccc3F)CO[C@@H]21, C12H14F2N4O3S

36
N[C@]1(F)S[C@@H]2[C@H](NC(=O)N(CO)c3ncccc3F)CO[C@@H]21 C12H14F2N4O3S
N -3.33 -1.48 -2.99
C -2.42 -2.37 -2.39
F -2.96 -3.63 -2.49
S -1.97 -1.95 -0.67
C -0.32 -2.24 -1.42
C 0.55 -1.00 -1.56
N 0.57 -0.19 -0.37
C 1.65 0.59 -0.10
O 2.66 0.62 -0.79
N 1.60 1.38 1.06
C 2.74 2.28 1.19
O 3.94 1.63 1.49
C 0.60 1.32 2.04
N -0.66 1.11 1.66
C -1.63 1.06 2.58
C -1.40 1.24 3.93
C -0.09 1.44 4.35
C 0.91 1.46 3.40
F 2.17 1.59 3.80
C -0.07 -0.30 -2.77
O -0.50 -1.36 -3.62
C -0.92 -2.44 -2.82
H -3.48 -1.73 -3.96
H -2.99 -0.53 -2.95
H 0.20 -3.09 -0.98
H 1.57 -1.29 -1.79
H -0.30 0.06 0.09
H 2.53 2.97 2.00
H 2.82 2.83 0.25
H 4.15 1.13 0.70
H -2.62 0.87 2.20
H -2.22 1.21 4.64
H 0.18 1.56 5.39
H -0.91 0.32 -2.45
H 0.64 0.31 -3.32
H -0.70 -3.37 -3.33

Frequencies (harmonic, cm-1): 13, 30, 35, 44, 69, 92, 94, 121, 138, 169, 180, 198, 236, 257, 259, 289, 316, 337, 358, 376, 384, 395, 399, 477, 494, 506, 532, 549, 567, 580, 591, 619, 657, 675, 687, 702, 721, 770, 776, 786, 810, 818, 833, 876, 912, 934, 950, 965, 981, 985, 988, 1054, 1069, 1074, 1092, 1105, 1107, 1115, 1137, 1166, 1197, 1210, 1221, 1233, 1243, 1250, 1260, 1275, 1285, 1299, 1313, 1318, 1331, 1346, 1362, 1387, 1409, 1423, 1447, 1493, 1508, 1519, 1520, 1574, 1627, 1644, 1650, 1720, 3007, 3073, 3102, 3106, 3136, 3140, 3167, 3190, 3211, 3226, 3478, 3512, 3616, 3776
Zero-point energy: 7.455 eV
Entropy at 298.15 K (vibrations below 60 cm^-1 counted as 60): 604.9 J/(mol K)
Rotational constants (GHz): 0.484, 0.151, 0.123

### C[C@]1(N)COSC1, C4H9NOS

16
C[C@]1(N)COSC1 C4H9NOS
C -0.26 -1.42 0.73
C 0.13 -0.15 -0.01
N 1.54 -0.22 -0.38
C -0.20 1.11 0.79
O 0.02 2.20 -0.11
S -0.81 1.83 -1.52
C -0.69 0.03 -1.30
H -0.09 -2.29 0.09
H -1.30 -1.39 1.03
H 0.35 -1.54 1.62
H 2.10 -0.35 0.45
H 1.82 0.66 -0.79
H -1.24 1.10 1.13
H 0.48 1.25 1.63
H -1.69 -0.39 -1.20
H -0.17 -0.44 -2.14

Frequencies (harmonic, cm-1): 80, 230, 235, 269, 302, 349, 420, 444, 522, 607, 710, 748, 805, 882, 898, 954, 968, 1024, 1047, 1068, 1092, 1202, 1226, 1252, 1308, 1337, 1390, 1418, 1484, 1495, 1498, 1507, 1662, 3007, 3037, 3079, 3108, 3113, 3133, 3147, 3480, 3566
Zero-point energy: 3.664 eV
Entropy at 298.15 K (vibrations below 60 cm^-1 counted as 60): 352.8 J/(mol K)
Rotational constants (GHz): 3.882, 1.798, 1.661